Conformers, calculated (gas phase, atoms numbered as in the SMILES, hydrogens last, ±0.4 kJ/mol)

**C[C@@](O)(C[N+](=O)[O-])c1cnon1**

conformer: shape | ΔE (kJ/mol)
1: C1-C2-O3-H16 172°; C1-C2-C4-N5 178°; C2-C4-N5-O6 -157°; C1-C2-C8-C9 91°; hydrogen bond O3-H···O7 1.99 Å | 0.00
2: C1-C2-O3-H16 75°; C1-C2-C4-N5 -54°; C2-C4-N5-O6 126°; C1-C2-C8-C9 109°; hydrogen bond O3-H···O7 2.01 Å | 1.28
3: C1-C2-O3-H16 -139°; C1-C2-C4-N5 53°; C2-C4-N5-O6 75°; C1-C2-C8-C9 -44°; hydrogen bond O3-H···N12 2.09 Å | 12.60
4: C1-C2-O3-H16 64°; C1-C2-C4-N5 -167°; C2-C4-N5-O6 102°; C1-C2-C8-C9 134° | 14.41

**C[C@@](O)(Cl)[C@@H](c1ncon1)c1nnnc(OC(F)(F)F)c1C(F)F**

1: C1-C2-O3-H28 -174°; C1-C2-C5-C6 67°; C2-C5-C6-N7 -73°; C2-C5-C11-N12 -42°; N14-C15-O16-C17 0°; hydrogen bond O3-H···N12 1.94 Å | 0.00
2: C1-C2-O3-H28 -172°; C1-C2-C5-C6 67°; C2-C5-C6-N7 90°; C2-C5-C11-N12 -40°; N14-C15-O16-C17 -2°; hydrogen bond O3-H···N12 1.94 Å | 0.94
3: C1-C2-O3-H28 -178°; C1-C2-C5-C6 -171°; C2-C5-C6-N7 122°; C2-C5-C11-N12 -40°; N14-C15-O16-C17 -1°; hydrogen bond O3-H···N10 2.10 Å | 22.20

**C[C@@](O)(Cl)[C@H](c1ncon1)c1nnnc(OC(F)(F)F)c1C(F)F**

1: C1-C2-O3-H28 -171°; C1-C2-C5-C6 -176°; C2-C5-C6-N7 -36°; C2-C5-C11-N12 71°; N14-C15-O16-C17 2°; hydrogen bond O3-H···N7 1.97 Å | 0.00
2: C1-C2-O3-H28 -175°; C1-C2-C5-C6 178°; C2-C5-C6-N7 159°; C2-C5-C11-N12 70°; N14-C15-O16-C17 2°; hydrogen bond O3-H···N10 1.97 Å | 6.05
3: C1-C2-O3-H28 -173°; C1-C2-C5-C6 -179°; C2-C5-C6-N7 149°; C2-C5-C11-N12 70°; N14-C15-O16-C17 1°; hydrogen bond O3-H···N10 1.99 Å | 6.27
4: C1-C2-O3-H28 175°; C1-C2-C5-C6 -70°; C2-C5-C6-N7 -97°; C2-C5-C11-N12 9°; N14-C15-O16-C17 -3°; hydrogen bond O3-H···N12 1.94 Å | 10.17

**C[C@@](O)(NC(=O)CN)c1sc(NO)cc1CCN**

1: C1-C2-O3-H22 66°; C1-C2-N4-C5 -73°; C2-N4-C5-O6 0°; N4-C5-C7-N8 14°; C5-C7-N8-H26 89°; hydrogen bond O3-H···O6 1.96 Å | 0.00
2: C1-C2-O3-H22 170°; C1-C2-N4-C5 -167°; C2-N4-C5-O6 2°; N4-C5-C7-N8 -15°; C5-C7-N8-H26 154°; hydrogen bond O3-H···O6 1.97 Å | 1.10
3: C1-C2-O3-H22 169°; C1-C2-N4-C5 177°; C2-N4-C5-O6 175°; N4-C5-C7-N8 66°; C5-C7-N8-H26 72°; hydrogen bond O3-H···N8 1.84 Å | 3.51
4: C1-C2-O3-H22 170°; C1-C2-N4-C5 -167°; C2-N4-C5-O6 3°; N4-C5-C7-N8 -14°; C5-C7-N8-H26 151°; hydrogen bond O3-H···O6 1.95 Å | 4.22
5: C1-C2-O3-H22 65°; C1-C2-N4-C5 -73°; C2-N4-C5-O6 5°; N4-C5-C7-N8 -10°; C5-C7-N8-H26 154°; hydrogen bond O3-H···O6 1.98 Å | 4.23

**C[C@@](O)(S)CCC[C@@]1(O)c2c(Br)n[nH]c2C[C@@H]1NO**

1: C1-C2-O3-H23 64°; C1-C2-S4-H24 -173°; C1-C2-C5-C6 -177°; C2-C5-C6-C7 -170°; C5-C6-C7-C8 -173°; hydrogen bond O19-H···O9 1.99 Å | 0.00
2: C1-C2-O3-H23 70°; C1-C2-S4-H24 177°; C1-C2-C5-C6 -53°; C2-C5-C6-C7 -176°; C5-C6-C7-C8 86°; hydrogen bond O19-H···O9 2.11 Å | 6.08
3: C1-C2-O3-H23 61°; C1-C2-S4-H24 -36°; C1-C2-C5-C6 60°; C2-C5-C6-C7 -98°; C5-C6-C7-C8 176°; hydrogen bond O9-H···O19 2.08 Å | 6.13
4: C1-C2-O3-H23 62°; C1-C2-S4-H24 -171°; C1-C2-C5-C6 177°; C2-C5-C6-C7 169°; C5-C6-C7-C8 -103° | 7.98
5: C1-C2-O3-H23 64°; C1-C2-S4-H24 -176°; C1-C2-C5-C6 165°; C2-C5-C6-C7 73°; C5-C6-C7-C8 156° | 10.38

**C[C@@](O)(c1[nH]nnc1N)[C@@H](CO)c1c(Cl)cccc1NN**

1: C1-C2-O3-H25 144°; C1-C2-C4-N5 30°; N7-C8-N9-H27 96°; C1-C2-C10-C11 50°; C2-C10-C11-O12 -86°; hydrogen bond N20-H···O3 1.96 Å | 0.00
2: C1-C2-O3-H25 138°; C1-C2-C4-N5 39°; N7-C8-N9-H27 -14°; C1-C2-C10-C11 161°; C2-C10-C11-O12 51°; hydrogen bond N9-H···O12 2.06 Å | 9.92
3: C1-C2-O3-H25 -164°; C1-C2-C4-N5 61°; N7-C8-N9-H27 -22°; C1-C2-C10-C11 82°; C2-C10-C11-O12 -165° | 11.69
4: C1-C2-O3-H25 107°; C1-C2-C4-N5 56°; N7-C8-N9-H27 98°; C1-C2-C10-C11 80°; C2-C10-C11-O12 -171°; hydrogen bond N20-H···O3 1.97 Å | 11.76
5: C1-C2-O3-H25 -63°; C1-C2-C4-N5 -150°; N7-C8-N9-H27 134°; C1-C2-C10-C11 165°; C2-C10-C11-O12 175° | 23.38